# Electron affinities of radicals, calculated (gas phase, 298.15 K, from a machine-learned potential, ±0.5 kcal/mol)

radical	anion	electron affinity (kcal/mol)
CN(CB([O])O)N=O	CN(CB([O-])O)N=O	76.4